Heats of reaction, computed (gas phase, 298.15 K, ±0.9 kcal/mol)

| reaction | type | ΔH (kcal/mol) | Gibbs energy of reaction (kcal/mol) |
| --- | --- | --- | --- |
| NC(C(=O)OCc1ccccc1)c1ccccc1 + methane (C) ⇌ CC(=O)OCc1ccccc1 + aminomethylbenzene (NCc1ccccc1) | exchange of groups with methane | 5.2 | 0.8 |
| NC(C(=O)OCc1ccccc1)c1ccccc1 + nitric acid (O[N+](=O)[O-]) ⇌ NC(C(=O)OCc1cccc([N+](=O)[O-])c1)c1ccccc1 + water (O) | nitration of the aromatic ring with nitric acid | -30.5 | -28.6 |
| NC(C(=O)OCc1ccccc1)c1ccccc1 + nitric acid (O[N+](=O)[O-]) ⇌ NC(C(=O)OCc1ccccc1)c1cccc([N+](=O)[O-])c1 + water (O) | nitration of the aromatic ring with nitric acid | -31.8 | -29.9 |
| NC(C(=O)OCc1ccccc1)c1ccccc1 + chlorine (ClCl) ⇌ NC(Cl)(C(=O)OCc1ccccc1)c1ccccc1 + hydrogen chloride (Cl) | chlorination of a saturated carbon | -30.3 | -29.4 |
| NC(C=O)C(=O)OCC1CC1 + water (O) ⇌ NC(C(=O)OCC1CC1)C(O)O | hydration of the carbonyl group | -11.3 | 0.5 |
| NC(C=O)C(=O)OCC1CC1 + methylamine (CN) ⇌ CN=CC(N)C(=O)OCC1CC1 + water (O) | imine formation with methylamine | -4.2 | -2.6 |
| NC(C=O)C(=O)OCC1CC1 + hydrogen ([H][H]) ⇌ CCCCOC(=O)C(N)C=O | opening of the three-membered ring with hydrogen | -34.8 | -26.6 |
| NC(C=O)C(=O)OCC1CC1 + methanol (CO) ⇌ COC(O)C(N)C(=O)OCC1CC1 | addition of methanol to the carbonyl group | -16.2 | -3.1 |
| NC(C=O)C(=O)OCCc1ccccc1 + hydrogen cyanide (C#N) ⇌ N#CC(O)C(N)C(=O)OCCc1ccccc1 | addition of hydrogen cyanide to the carbonyl group | -15.9 | -4.4 |
| NC(C=O)C(=O)OCCc1ccccc1 + methylamine (CN) ⇌ CN=CC(N)C(=O)OCCc1ccccc1 + water (O) | imine formation with methylamine | -5.1 | -3.9 |
| NC(C=O)C(=O)OCCc1ccccc1 + nitric acid (O[N+](=O)[O-]) ⇌ NC(C=O)C(=O)OCCc1ccc([N+](=O)[O-])cc1 + water (O) | nitration of the aromatic ring with nitric acid | -30.7 | -28.9 |
| NC(C=O)C(=O)OCCc1ccccc1 + methane (C) ⇌ CC(N)C=O + O=COCCc1ccccc1 | exchange of groups with methane | 7.9 | 4.6 |